## Reaction enthalpies from bond strengths, computed (gas phase, 298.15 K, bond dissociation enthalpies in kcal/mol, machine-learned potential, ±0.5 kcal/mol)

C=NC(=O)COC(C)=O + hydrogen, [H][H] → acetic acid, CC(=O)O + C=NC(C)=O; broken O-C in C=NC(=O)COC(C)=O 82.4, H-H in hydrogen, [H][H] 104.1; formed O-H in acetic acid, CC(=O)O 109.3, C-H in C=NC(C)=O 96.9; ΔH 186.5 - 206.2 = -19.7 kcal/mol